## Computed isomers (gas phase, 298.15 K, ±1.3 kJ/mol)

### C6H4BrCl

isomer: enthalpy above the lowest of these (kJ/mol)
- Clc1cccc(Br)c1: 0.0
- Clc1ccc(Br)cc1: 0.0
- Clc1ccccc1Br: 6.3

### C13H15NO2S

- CS(=O)(=O)[C@@H]1CNC[C@H]1C#Cc1ccccc1: 0.0
- CS(=O)(=O)[C@@H]1CNC[C@@H]1C#Cc1ccccc1: 6.5